**Isomers (calculated, gas phase, 298.15 K, ±0.2 kcal/mol)**

C17H26N2O5

isomer: ΔH relative to the lowest isomer listed (kcal/mol)
COC(=O)[C@H]1CCC[C@H](C(=O)N[C@H]2CC[C@@H]3[C@H](C2)C[C@@H]3O)N1C=O: 2.4
COC(=O)[C@H]1CCC[C@H](C(=O)N[C@H]2CC[C@H]3[C@H](C2)C[C@H]3O)N1C=O: 6.7
COC(=O)[C@H]1CCC[C@H](C(=O)N[C@H]2CC[C@H]3[C@@H](C2)C[C@H]3O)N1C=O: 0.0
COC(=O)[C@H]1CCC[C@H](C(=O)N[C@H]2CC[C@@H]3[C@H](C2)C[C@H]3O)N1C=O: 0.4

C7H12O2

C=C[C@H]1CO[C@H](OC)C1: 0.0
C=C[C@H]1CO[C@@H](OC)C1: 0.2

C11H18O

C=C(C)/C=C/[C@H](C=O)C(C)(C)C: 0.0
C=C(C)/C=C\[C@H](C=O)C(C)(C)C: 3.6